Conformers (computed, gas phase, atoms numbered as in the SMILES, hydrogens last, from a machine-learned potential, ±0.4 kJ/mol):

**C[C@@H]1[C@@H](NO)[C@@]2(C(F)F)[C@@H]1S[C@@H](Br)[C@H]2[N+](=O)[O-]**

conformer: shape | energy above the lowest (kJ/mol)
1: C2-C3-N4-O5 57°; C3-N4-O5-H24 -128°; C3-C6-C7-F8 164°; C12-C14-N15-O16 110° | 0.0
2: C2-C3-N4-O5 -74°; C3-N4-O5-H24 130°; C3-C6-C7-F8 161°; C12-C14-N15-O16 112° | 3.4
3: C2-C3-N4-O5 -67°; C3-N4-O5-H24 128°; C3-C6-C7-F8 62°; C12-C14-N15-O16 127° | 5.1
4: C2-C3-N4-O5 -79°; C3-N4-O5-H24 -120°; C3-C6-C7-F8 53°; C12-C14-N15-O16 -53° | 9.2

**C[C@@H]1[C@@H](NO)[C@@]2(C(F)F)[C@H]1S[C@H](Br)[C@H]2[N+](=O)[O-]**

1: C2-C3-N4-O5 177°; C3-N4-O5-H24 121°; C3-C6-C7-F8 -76°; C12-C14-N15-O16 29° | 0.0
2: C2-C3-N4-O5 -64°; C3-N4-O5-H24 -124°; C3-C6-C7-F8 -79°; C12-C14-N15-O16 -157° | 3.0
3: C2-C3-N4-O5 -80°; C3-N4-O5-H24 129°; C3-C6-C7-F8 46°; C12-C14-N15-O16 21° | 5.8
4: C2-C3-N4-O5 163°; C3-N4-O5-H24 119°; C3-C6-C7-F8 57°; C12-C14-N15-O16 35° | 10.1

**C[C@@H]1[C@@H](NO)[C@]2(C(F)F)[C@@H]([N+](=O)[O-])[C@H](Br)S[C@@H]12**

1: C2-C3-N4-O5 -174°; C3-N4-O5-H24 -110°; C3-C6-C7-F8 48°; C6-C10-N11-O12 93° | 0.0
2: C2-C3-N4-O5 -174°; C3-N4-O5-H24 -102°; C3-C6-C7-F8 166°; C6-C10-N11-O12 109° | 1.5
3: C2-C3-N4-O5 -82°; C3-N4-O5-H24 130°; C3-C6-C7-F8 -70°; C6-C10-N11-O12 97° | 2.5
4: C2-C3-N4-O5 178°; C3-N4-O5-H24 -57°; C3-C6-C7-F8 -170°; C6-C10-N11-O12 140° | 3.1
5: C2-C3-N4-O5 47°; C3-N4-O5-H24 -124°; C3-C6-C7-F8 -71°; C6-C10-N11-O12 115° | 3.5

**C[C@@H]1[C@@H](NO)CC[C@@H]1S(=O)(=O)c1cscc1NO**

1: C2-C3-N4-O5 -77°; C3-N4-O5-H25 127°; C7-C8-S9-O10 -44°; C8-S9-C12-C13 95°; C15-C16-N17-O18 21°; hydrogen bond N17-H···O10 2.15 Å | 0.0
2: C2-C3-N4-O5 68°; C3-N4-O5-H25 -126°; C7-C8-S9-O10 -176°; C8-S9-C12-C13 -106°; C15-C16-N17-O18 -18°; hydrogen bond N17-H···O10 2.23 Å | 3.5
3: C2-C3-N4-O5 -165°; C3-N4-O5-H25 -126°; C7-C8-S9-O10 -80°; C8-S9-C12-C13 114°; C15-C16-N17-O18 17°; hydrogen bond N17-H···O11 2.25 Å | 5.6
4: C2-C3-N4-O5 50°; C3-N4-O5-H25 129°; C7-C8-S9-O10 -43°; C8-S9-C12-C13 94°; C15-C16-N17-O18 22°; hydrogen bond N17-H···O10 2.14 Å | 5.8
5: C2-C3-N4-O5 -174°; C3-N4-O5-H25 -125°; C7-C8-S9-O10 -62°; C8-S9-C12-C13 89°; C15-C16-N17-O18 21°; hydrogen bond N17-H···O10 2.13 Å | 6.3

**C[C@H]1[C@@H](NO)CC[C@@H]1S(=O)(=O)c1cscc1NO**

1: C2-C3-N4-O5 -54°; C3-N4-O5-H25 -122°; C7-C8-S9-O10 175°; C8-S9-C12-C13 -106°; C15-C16-N17-O18 -18°; hydrogen bond N17-H···O10 2.21 Å | 0.0
2: C2-C3-N4-O5 69°; C3-N4-O5-H25 -132°; C7-C8-S9-O10 175°; C8-S9-C12-C13 90°; C15-C16-N17-O18 22°; hydrogen bond N17-H···O11 2.13 Å | 3.5
3: C2-C3-N4-O5 -72°; C3-N4-O5-H25 -122°; C7-C8-S9-O10 -61°; C8-S9-C12-C13 105°; C15-C16-N17-O18 18°; hydrogen bond N17-H···O11 2.23 Å | 3.5
4: C2-C3-N4-O5 172°; C3-N4-O5-H25 126°; C7-C8-S9-O10 -64°; C8-S9-C12-C13 106°; C15-C16-N17-O18 105°; hydrogen bond O18-H···O11 1.93 Å | 4.9
5: C2-C3-N4-O5 71°; C3-N4-O5-H25 -129°; C7-C8-S9-O10 -76°; C8-S9-C12-C13 112°; C15-C16-N17-O18 17°; hydrogen bond N17-H···O11 2.24 Å | 5.3

**C[C@@H]1[C@@H](NO)CCN1/C=N/O**

1: C2-C3-N4-O5 -74°; C3-N4-O5-H18 124°; C7-N8-C9-N10 159°; C9-N10-O11-H24 -179° | 0.0
2: C2-C3-N4-O5 -75°; C3-N4-O5-H18 129°; C7-N8-C9-N10 -11°; C9-N10-O11-H24 -180° | 0.7
3: C2-C3-N4-O5 170°; C3-N4-O5-H18 125°; C7-N8-C9-N10 -10°; C9-N10-O11-H24 179° | 3.1
4: C2-C3-N4-O5 176°; C3-N4-O5-H18 127°; C7-N8-C9-N10 157°; C9-N10-O11-H24 -180° | 5.7
5: C2-C3-N4-O5 177°; C3-N4-O5-H18 127°; C7-N8-C9-N10 -11°; C9-N10-O11-H24 179° | 6.1